One bond to hydrogen stretched or pressed, computed positions (Å) and forces (meV/Å, ±9). Atoms in the order of the SMILES, hydrogens last

molecule                bond    relaxed length (Å)  length (Å)  force on H, away from its neighbour (meV/Å)  energy above the relaxed shape (meV)
C=C/C(C)=C/c1ccc(F)cc1  C1–H13  1.079               1.295       -4224                                        559

**C=C/C(C)=C/c1ccc(F)cc1**

C1: at (1.733, 3.050, -2.033); force (2339, 1323, -2675)
C2: at (1.602, 1.728, -1.867); force (190, 76, -232)
C3: at (0.741, 1.084, -0.876); force (-32, 37, 42)
C4: at (-0.072, 1.952, 0.035); force (-9, 32, 9)
C5: at (0.715, -0.259, -0.821); force (13, -41, -13)
C6: at (-0.097, -1.059, 0.127); force (-25, 3, 12)
C7: at (0.421, -1.432, 1.369); force (-7, 8, -17)
C8: at (-0.330, -2.188, 2.264); force (11, -12, 19)
C9: at (-1.606, -2.569, 1.895); force (-9, -6, 1)
F10: at (-2.337, -3.301, 2.752); force (-1, 4, 1)
C11: at (-2.155, -2.223, 0.674); force (-16, -12, -5)
C12: at (-1.390, -1.468, -0.207); force (40, 15, 17)
H13: at (2.524, 3.529, -2.940); force (-2585, -1552, 2958)
H14: at (1.191, 3.759, -1.424); force (92, 126, -107)
H15: at (2.169, 1.060, -2.506); force (-12, -6, 20)
H16: at (-0.743, 2.591, -0.542); force (4, -7, 2)
H17: at (-0.668, 1.358, 0.722); force (2, -4, -3)
H18: at (0.575, 2.610, 0.618); force (0, -8, -6)
H19: at (1.335, -0.813, -1.519); force (-2, 8, 2)
H20: at (1.420, -1.122, 1.641); force (13, 2, 5)
H21: at (0.060, -2.479, 3.228); force (-6, 8, -16)
H22: at (-3.157, -2.542, 0.428); force (9, 4, 4)
H23: at (-1.803, -1.185, -1.165); force (-12, 2, -21)